# Computed conformers (gas phase, atoms numbered as in the SMILES, hydrogens last, ±0.4 kJ/mol)

## COC[C@H]1COC(=O)[C@H]1C=O

conformer: shape, energy above the lowest (kJ/mol)
- 1: C1-O2-C3-C4 -173°; O2-C3-C4-C5 -67°; C7-C9-C10-O11 166°, 0.0
- 2: C1-O2-C3-C4 179°; O2-C3-C4-C5 61°; C7-C9-C10-O11 150°, 5.1
- 3: C1-O2-C3-C4 179°; O2-C3-C4-C5 -170°; C7-C9-C10-O11 81°, 7.7
- 4: C1-O2-C3-C4 -160°; O2-C3-C4-C5 -53°; C7-C9-C10-O11 -154°, 8.1

## COC[C@H]1COC(=O)[C@@H]1C=O

- 1: C1-O2-C3-C4 -180°; O2-C3-C4-C5 -63°; C7-C9-C10-O11 -131°, 0.0
- 2: C1-O2-C3-C4 178°; O2-C3-C4-C5 57°; C7-C9-C10-O11 -133°, 3.6
- 3: C1-O2-C3-C4 179°; O2-C3-C4-C5 -59°; C7-C9-C10-O11 -121°, 4.1
- 4: C1-O2-C3-C4 179°; O2-C3-C4-C5 -174°; C7-C9-C10-O11 -114°, 4.3